A relaxed molecule, computed positions (nm). Atoms in no particular order

Positions:
H1 -0.4151 0.0109 0.2515
H2 -0.2458 -0.0966 0.1085
B3 0.2818 -0.1800 -0.2441
C4 -0.1168 0.0747 0.1018
O5 0.4141 -0.1555 -0.2193
C6 0.1205 0.0322 0.0350
C7 -0.0161 0.0105 0.0147
C8 -0.0553 -0.0731 -0.0903
H9 -0.1794 0.3681 0.2613
C10 -0.3270 0.0660 0.2219
H11 -0.0117 0.2613 0.1160
C12 -0.0992 0.2058 0.1468
C13 -0.3085 0.1966 0.2660
H14 0.4755 -0.1995 -0.2782
H15 0.1529 0.0948 0.1170
H16 0.0069 -0.1967 -0.2535
C17 0.0392 -0.1330 -0.1723
O18 0.2370 -0.2609 -0.3450
H19 -0.3825 0.2438 0.3291
C20 0.1761 -0.1120 -0.1522
H21 0.3053 -0.3008 -0.3988
H22 -0.1607 -0.0891 -0.1089
C23 0.2148 -0.0282 -0.0471
C24 -0.1942 0.2663 0.2282
C25 -0.2319 0.0056 0.1406
H26 0.3201 -0.0110 -0.0293

SMILES: OB(O)c1ccc(-c2ccccc2)cc1